Reaction enthalpies from bond strengths, computed (gas phase, 298.15 K, bond dissociation enthalpies in kJ/mol, ±2 kJ/mol)

C=CC1CCC(CO)C1 + OO (hydrogen peroxide) → O (water) + C=C(O)C1CCC(CO)C1: ΔH -292.5 kJ/mol
  broken: H-C in C=CC1CCC(CO)C1 451.5, O-O in OO (hydrogen peroxide) 209.5
  formed: H-O in O (water) 496.4, C-O in C=C(O)C1CCC(CO)C1 457.1